**Conformers, calculated (isolated molecules, atoms numbered as in the SMILES, hydrogens last, ±0.1 kcal/mol)**

CC(C)[C@H]1CC[C@@H]([N+](=O)[O-])CC1:

conformer: shape | energy above the lowest (kcal/mol)
1: C1-C2-C4-C5 57°; C6-C7-N8-O9 61°; C2 on C4 axial; N8 on C7 equatorial | 0.00
2: C1-C2-C4-C5 -58°; C6-C7-N8-O9 61°; C2 on C4 equatorial; N8 on C7 axial | 0.69
3: C1-C2-C4-C5 57°; C6-C7-N8-O9 -118°; C2 on C4 equatorial; N8 on C7 axial | 0.73
4: C1-C2-C4-C5 158°; C6-C7-N8-O9 62°; C2 on C4 axial; N8 on C7 equatorial | 3.38
5: C1-C2-C4-C5 175°; C6-C7-N8-O9 70° | 4.38

CC(C)[C@H]1CC[C@@H](c2ccccc2)CC1:

1: C1-C2-C4-C5 165°; C6-C7-C8-C9 -4°; C2 on C4 equatorial; C8 on C7 axial | 0.00
2: C1-C2-C4-C5 -58°; C6-C7-C8-C9 178°; C2 on C4 equatorial; C8 on C7 axial | 0.02
3: C1-C2-C4-C5 58°; C6-C7-C8-C9 -178°; C2 on C4 equatorial; C8 on C7 axial | 0.06
4: C1-C2-C4-C5 167°; C6-C7-C8-C9 64°; C2 on C4 equatorial; C8 on C7 axial | 1.36
5: C1-C2-C4-C5 55°; C6-C7-C8-C9 53° | 3.16

CC(C)[C@H]1CC[C@H](c2ccccc2)CC1:

1: C1-C2-C4-C5 180°; C6-C7-C8-C9 -62°; C2 on C4 equatorial; C8 on C7 equatorial | 0.00
2: C1-C2-C4-C5 169°; C6-C7-C8-C9 118°; C2 on C4 equatorial; C8 on C7 equatorial | 0.06
3: C1-C2-C4-C5 174°; C6-C7-C8-C9 -68° | 6.77
4: C1-C2-C4-C5 -73°; C6-C7-C8-C9 113° | 6.99

C[C@H]1CC[C@@H](C#N)CC1:

1: C1 on C2 equatorial; C6 on C5 axial | 0.00
2: C1 on C2 axial; C6 on C5 equatorial | 1.77
3: differs in other angles | 6.32

C[C@H]1CC[C@H](C#N)CC1:

1: C1 on C2 equatorial; C6 on C5 equatorial | 0.00
2: C1 on C2 axial; C6 on C5 axial | 1.60
3: differs in other angles | 6.26
4: differs in other angles | 6.27
5: differs in other angles | 7.80

C[C@H]1CC[C@H](CN)CC1:

1: C4-C5-C6-N7 175°; C5-C6-N7-H21 62°; C1 on C2 equatorial; C6 on C5 equatorial | 0.00
2: C4-C5-C6-N7 174°; C5-C6-N7-H21 -173°; C1 on C2 equatorial; C6 on C5 equatorial | 0.04
3: C4-C5-C6-N7 -62°; C5-C6-N7-H21 -60°; C1 on C2 equatorial; C6 on C5 equatorial | 0.55
4: C4-C5-C6-N7 -63°; C5-C6-N7-H21 -75°; C1 on C2 equatorial; C6 on C5 equatorial | 0.57
5: C4-C5-C6-N7 66°; C5-C6-N7-H21 -176° | 6.09